**Calculated conformers (isolated molecules, atoms numbered as in the SMILES, hydrogens last, ±0.004 eV)**

COC(=O)[C@H](C(=O)c1cccc([C@@H](Cl)CO)c1)c1nc[nH]n1

conformer,shape,relative energy (eV)
1,C1-O2-C3-O4 2°; O2-C3-C5-C6 -166°; C3-C5-C6-O7 -121°; C5-C6-C8-C9 -170°; C11-C12-C13-Cl14 -30°,0.000
2,C1-O2-C3-O4 -4°; O2-C3-C5-C6 -77°; C3-C5-C6-O7 -8°; C5-C6-C8-C9 174°; C11-C12-C13-Cl14 127°,0.005
3,C1-O2-C3-O4 -5°; O2-C3-C5-C6 -76°; C3-C5-C6-O7 -10°; C5-C6-C8-C9 -4°; C11-C12-C13-Cl14 -52°,0.028
4,C1-O2-C3-O4 -5°; O2-C3-C5-C6 -76°; C3-C5-C6-O7 -9°; C5-C6-C8-C9 175°; C11-C12-C13-Cl14 -52°,0.054
5,C1-O2-C3-O4 -3°; O2-C3-C5-C6 -54°; C3-C5-C6-O7 138°; C5-C6-C8-C9 -20°; C11-C12-C13-Cl14 127°,0.074

COC(=O)[C@H](C(=O)c1ncnc2cnccc12)S(N)(=O)=O

conformer,shape,relative energy (eV)
1,C1-O2-C3-O4 1°; O2-C3-C5-C6 -135°; C3-C5-C6-O7 -103°; C5-C6-C8-N9 -16°; C3-C5-S18-N19 66°; hydrogen bond N19-H···O7 2.21 Å,0.000
2,C1-O2-C3-O4 2°; O2-C3-C5-C6 -124°; C3-C5-C6-O7 -81°; C5-C6-C8-N9 -18°; C3-C5-S18-N19 61°; hydrogen bond N19-H···O7 2.24 Å,0.016
3,C1-O2-C3-O4 2°; O2-C3-C5-C6 -151°; C3-C5-C6-O7 -117°; C5-C6-C8-N9 12°; C3-C5-S18-N19 67°,0.096
4,C1-O2-C3-O4 2°; O2-C3-C5-C6 -166°; C3-C5-C6-O7 -119°; C5-C6-C8-N9 23°; C3-C5-S18-N19 171°,0.120
5,C1-O2-C3-O4 -3°; O2-C3-C5-C6 -65°; C3-C5-C6-O7 -21°; C5-C6-C8-N9 -36°; C3-C5-S18-N19 -52°,0.124

COC(=O)[C@H](C(C)=O)[C@H](Oc1cccnn1)C(=O)O

conformer,shape,relative energy (eV)
1,C1-O2-C3-O4 -1°; O2-C3-C5-C6 -73°; C3-C5-C6-C7 103°; C3-C5-C9-O10 -61°; C5-C9-O10-C11 144°; hydrogen bond O19-H···N16 1.79 Å,0.000
2,C1-O2-C3-O4 3°; O2-C3-C5-C6 169°; C3-C5-C6-C7 77°; C3-C5-C9-O10 -172°; C5-C9-O10-C11 82°,0.211
3,C1-O2-C3-O4 -5°; O2-C3-C5-C6 -74°; C3-C5-C6-C7 178°; C3-C5-C9-O10 77°; C5-C9-O10-C11 155°,0.222
4,C1-O2-C3-O4 -1°; O2-C3-C5-C6 -117°; C3-C5-C6-C7 -82°; C3-C5-C9-O10 -50°; C5-C9-O10-C11 -71°,0.251
5,C1-O2-C3-O4 -5°; O2-C3-C5-C6 -80°; C3-C5-C6-C7 180°; C3-C5-C9-O10 -173°; C5-C9-O10-C11 80°,0.266

COC(=O)[C@H](C(C)=O)[C@@H](Oc1cccnn1)C(=O)O

conformer,shape,relative energy (eV)
1,C1-O2-C3-O4 2°; O2-C3-C5-C6 179°; C3-C5-C6-C7 67°; C3-C5-C9-O10 52°; C5-C9-O10-C11 -151°,0.000
2,C1-O2-C3-O4 -4°; O2-C3-C5-C6 61°; C3-C5-C6-C7 77°; C3-C5-C9-O10 -175°; C5-C9-O10-C11 -172°,0.006
3,C1-O2-C3-O4 -1°; O2-C3-C5-C6 -58°; C3-C5-C6-C7 -26°; C3-C5-C9-O10 74°; C5-C9-O10-C11 -165°,0.018
4,C1-O2-C3-O4 -1°; O2-C3-C5-C6 -72°; C3-C5-C6-C7 112°; C3-C5-C9-O10 153°; C5-C9-O10-C11 70°,0.028
5,C1-O2-C3-O4 -6°; O2-C3-C5-C6 48°; C3-C5-C6-C7 45°; C3-C5-C9-O10 68°; C5-C9-O10-C11 -98°,0.042

COC(=O)[C@H]([C@@H](C)[C@H]1CCCN1)C(F)(F)F

conformer,shape,relative energy (eV)
1,C1-O2-C3-O4 1°; O2-C3-C5-C6 -125°; C3-C5-C6-C7 60°; C5-C6-C8-C9 -177°; C3-C5-C13-F14 -160°,0.000
2,C1-O2-C3-O4 0°; O2-C3-C5-C6 -120°; C3-C5-C6-C7 -43°; C5-C6-C8-C9 -64°; C3-C5-C13-F14 -169°,0.047
3,C1-O2-C3-O4 -7°; O2-C3-C5-C6 -108°; C3-C5-C6-C7 -68°; C5-C6-C8-C9 161°; C3-C5-C13-F14 61°,0.067
4,C1-O2-C3-O4 0°; O2-C3-C5-C6 98°; C3-C5-C6-C7 -47°; C5-C6-C8-C9 56°; C3-C5-C13-F14 72°,0.074
5,C1-O2-C3-O4 1°; O2-C3-C5-C6 -124°; C3-C5-C6-C7 55°; C5-C6-C8-C9 169°; C3-C5-C13-F14 -38°,0.100

COC(=O)[C@H]([C@H](O)CO)N(C(=O)c1nn[nH]n1)c1cnon1

conformer,shape,relative energy (eV)
1,C1-O2-C3-O4 0°; O2-C3-C5-C6 -43°; C3-C5-C6-O7 -144°; C5-C6-O7-H28 79°; C5-C6-C8-O9 63°; hydrogen bond O7-H···N22 2.23 Å,0.000
2,C1-O2-C3-O4 -1°; O2-C3-C5-C6 -51°; C3-C5-C6-O7 -58°; C5-C6-O7-H28 180°; C5-C6-C8-O9 -65°; hydrogen bond O9-H···O12 2.02 Å,0.018
3,C1-O2-C3-O4 -2°; O2-C3-C5-C6 -54°; C3-C5-C6-O7 -56°; C5-C6-O7-H28 -167°; C5-C6-C8-O9 179°; hydrogen bond O7-H···O9 2.23 Å,0.028
4,C1-O2-C3-O4 3°; O2-C3-C5-C6 120°; C3-C5-C6-O7 -44°; C5-C6-O7-H28 -61°; C5-C6-C8-O9 -173°; hydrogen bond O7-H···N22 1.89 Å,0.154
5,C1-O2-C3-O4 -2°; O2-C3-C5-C6 -49°; C3-C5-C6-O7 117°; C5-C6-O7-H28 60°; C5-C6-C8-O9 -171°; hydrogen bond O7-H···N14 2.11 Å,0.219